Conformers, calculated (gas phase, atoms numbered as in the SMILES, hydrogens last, ±0.1 kcal/mol)

CO[C@H]1SCCC[C@@]2(NO)OCCC[C@H]12

conformer	shape	relative energy (kcal/mol)
1	C1-O2-C3-S4 76°; C7-C8-N9-O10 63°; C8-N9-O10-H27 36°; C7 on C8 equatorial; N9 on C8 axial; C3 on C15 equatorial; hydrogen bond O10-H···O11 2.10 Å	0.00
2	C1-O2-C3-S4 69°; C7-C8-N9-O10 45°; C8-N9-O10-H27 111°; C7 on C8 equatorial; N9 on C8 axial; C3 on C15 equatorial	1.38
3	C1-O2-C3-S4 76°; C7-C8-N9-O10 66°; C8-N9-O10-H27 -126°; C7 on C8 equatorial; N9 on C8 axial; C3 on C15 equatorial	1.51
4	C1-O2-C3-S4 -61°; C7-C8-N9-O10 63°; C8-N9-O10-H27 37°; C7 on C8 equatorial; N9 on C8 axial; C3 on C15 equatorial; hydrogen bond O10-H···O11 2.10 Å	2.62
5	C1-O2-C3-S4 77°; C7-C8-N9-O10 -71°; C8-N9-O10-H27 -128°; C7 on C8 equatorial; N9 on C8 axial; C3 on C15 equatorial	4.65

CO[C@H]1SCCC[C@@]2(NO)OCCC[C@@H]12

conformer	shape	relative energy (kcal/mol)
1	C1-O2-C3-S4 75°; C7-C8-N9-O10 61°; C8-N9-O10-H27 46°; C7 on C8 axial; N9 on C8 equatorial; C3 on C15 equatorial; hydrogen bond O10-H···O11 2.11 Å	0.00
2	C1-O2-C3-S4 75°; C7-C8-N9-O10 58°; C8-N9-O10-H27 -129°; C7 on C8 axial; N9 on C8 equatorial; C3 on C15 equatorial	2.41
3	C1-O2-C3-S4 68°; C7-C8-N9-O10 48°; C8-N9-O10-H27 108°; C7 on C8 equatorial; N9 on C8 axial; C3 on C15 axial	3.92
4	C1-O2-C3-S4 67°; C7-C8-N9-O10 -178°; C8-N9-O10-H27 128°; C7 on C8 equatorial; N9 on C8 axial; C3 on C15 axial	5.14
5	C1-O2-C3-S4 68°; C7-C8-N9-O10 169°; C8-N9-O10-H27 -49°; hydrogen bond O10-H···O11 2.13 Å	5.24

CO[C@H]1SCCCC[C@H]2[C@H]1[C@@H](C(C)(C)C)CNC[C@@H]2C(F)F

conformer	shape	relative energy (kcal/mol)
1	C1-O2-C3-S4 69°; C10-C11-C12-C13 76°; C18-C19-C20-F21 171°	0.00
2	C1-O2-C3-S4 69°; C10-C11-C12-C13 77°; C18-C19-C20-F21 48°	2.92
3	C1-O2-C3-S4 69°; C10-C11-C12-C13 -55°; C18-C19-C20-F21 48°	3.24
4	C1-O2-C3-S4 73°; C10-C11-C12-C13 -163°; C18-C19-C20-F21 75°	4.63

CO[C@H]1SCCCC[C@H]2[C@@H]1[C@H](C(C)(C)C)CNC[C@@H]2C(F)F

conformer	shape	relative energy (kcal/mol)
1	C1-O2-C3-S4 71°; C10-C11-C12-C13 -177°; C18-C19-C20-F21 54°	0.00
2	C1-O2-C3-S4 69°; C10-C11-C12-C13 66°; C18-C19-C20-F21 -76°	2.29
3	C1-O2-C3-S4 74°; C10-C11-C12-C13 169°; C18-C19-C20-F21 172°	2.83
4	C1-O2-C3-S4 74°; C10-C11-C12-C13 -71°; C18-C19-C20-F21 -75°	3.71